## Isomers of C14H14N2O3, computed (gas phase, 298.15 K, ±1.2 kJ/mol)

isomer	relative enthalpy (kJ/mol)
NC(=O)[C@H](O)c1ccc([C@H](O)c2ccccc2)cn1	0.0
NC(=O)[C@H](O)c1ccc([C@@H](O)c2ccccc2)cn1	0.4